## Isomers, calculated (isolated molecules, 298.15 K)

### C9H15NO3 (±0.01 eV)

{"isomer": "CC(=O)N[C@H]1CC[C@@H](OC(C)=O)C1", "enthalpy_above_the_lowest_of_these_ev": 0.000}
{"isomer": "CC(=O)N[C@H]1CC[C@H](OC(C)=O)C1", "enthalpy_above_the_lowest_of_these_ev": 0.004}

### C12H18O2 (±0.01 eV)

{"isomer": "C=C[C@@H](C[C@@H](C=C)C1CC1)OC(C)=O", "enthalpy_above_the_lowest_of_these_ev": 0.000}
{"isomer": "C=C[C@H](C[C@@H](C=C)C1CC1)OC(C)=O", "enthalpy_above_the_lowest_of_these_ev": 0.045}

### C11H11NO2S (±0.03 eV)

{"isomer": "CSC[C@H](C(=O)O)c1ccc(C#N)cc1", "enthalpy_above_the_lowest_of_these_ev": 0.000}
{"isomer": "COc1ccc(CC(=O)SCC#N)cc1", "enthalpy_above_the_lowest_of_these_ev": 1.017}
{"isomer": "C[S@](=O)C[C@H](C=O)c1ccc(C#N)cc1", "enthalpy_above_the_lowest_of_these_ev": 1.508}